A molecule relaxed and distorted, calculated positions (Å). Atoms in the order of the SMILES, hydrogens last

# COC(=O)c1cc(CC(=O)O)[nH]n1

45.8 kcal/mol higher:
21
positions
C -1.621 4.262 -0.613
O -0.759 3.150 -0.350
C -1.148 2.001 -0.280
O -2.572 1.829 -0.493
C -0.478 0.845 -0.035
C -0.866 -0.507 0.045
C 0.301 -1.183 0.318
C 0.532 -2.636 0.566
C 1.919 -3.119 0.235
O 2.918 -2.447 0.233
O 1.931 -4.437 -0.016
N 1.273 -0.238 0.387
N 0.830 1.001 0.166
H -0.977 5.132 -0.616
H -2.378 4.344 0.163
H -2.111 4.142 -1.575
H -1.855 -0.908 -0.078
H -0.195 -3.229 0.017
H 0.385 -2.872 1.625
H 2.854 -4.682 -0.163
H 2.256 -0.420 0.501

Relaxed:
21
positions
C -1.621 4.262 -0.613
O -0.759 3.150 -0.350
C -1.385 1.972 -0.316
O -2.572 1.829 -0.493
C -0.478 0.845 -0.035
C -0.866 -0.507 0.045
C 0.301 -1.183 0.318
C 0.532 -2.636 0.566
C 1.919 -3.119 0.235
O 2.918 -2.447 0.233
O 1.931 -4.437 -0.016
N 1.273 -0.238 0.387
N 0.830 1.001 0.166
H -0.977 5.132 -0.616
H -2.378 4.344 0.163
H -2.111 4.142 -1.575
H -1.855 -0.908 -0.078
H -0.195 -3.229 0.017
H 0.385 -2.872 1.625
H 2.854 -4.682 -0.163
H 2.256 -0.420 0.501